**Calculated conformers of CS(=O)(=O)C(=O)/C=C\[C@H](O)c1ccccc1 (isolated molecules, atoms numbered as in the SMILES, hydrogens last, ±0.004 eV)**

conformer: shape | relative energy (eV)
1: C1-S2-C5-O6 1°; S2-C5-C7-C8 171°; C7-C8-C9-O10 -145°; C8-C9-O10-H23 -174°; C8-C9-C11-C12 74° | 0.000
2: C1-S2-C5-O6 -3°; S2-C5-C7-C8 176°; C7-C8-C9-O10 -151°; C8-C9-O10-H23 -173°; C8-C9-C11-C12 -111° | 0.003
3: C1-S2-C5-O6 -13°; S2-C5-C7-C8 -93°; C7-C8-C9-O10 12°; C8-C9-O10-H23 72°; C8-C9-C11-C12 75°; hydrogen bond O10-H···O4 1.89 Å | 0.011
4: C1-S2-C5-O6 -3°; S2-C5-C7-C8 164°; C7-C8-C9-O10 -136°; C8-C9-O10-H23 68°; C8-C9-C11-C12 -86° | 0.023